Calculated geometry and vibrations of Fc1ccc(/C=C\c2ccccc2)cc1, C14H11F (isolated molecules, Å, at the energy minimum):

Harmonic vibrations (cm^-1): 31, 32, 66, 127, 151, 218, 246, 330, 399, 410, 420, 426, 469, 489, 521, 568, 626, 642, 675, 708, 716, 751, 758, 783, 830, 835, 851, 860, 890, 940, 963, 981, 989, 990, 1006, 1017, 1034, 1049, 1100, 1113, 1171, 1174, 1178, 1200, 1229, 1253, 1267, 1311, 1324, 1334, 1357, 1430, 1447, 1481, 1530, 1551, 1622, 1634, 1649, 1656, 1685, 3141, 3161, 3174, 3182, 3182, 3191, 3198, 3199, 3208, 3216, 3217
Zero-point energy: 5.614 eV
Entropy at 298.15 K (vibrations below 60 cm^-1 counted as 60): 455.1 J/(mol K)
Rotational constants (GHz): 1.245, 0.337, 0.288

26
Fc1ccc(/C=C\c2ccccc2)cc1
C 1.4514 -0.9461 0.3634
C -1.8750 3.1621 -0.5004
C -0.0255 1.6156 -0.7533
H -0.0115 0.1055 1.5328
C 2.0482 0.2504 -0.2543
C -2.2873 0.9184 -1.2612
C -0.1348 -2.0021 1.8645
H 2.0522 2.1691 -1.0370
H 3.1275 0.2252 -0.3564
C 0.4047 -3.2323 1.5315
H -0.5619 -0.3382 -1.4627
C 1.9827 -2.2057 0.0750
C 1.4588 -3.3592 0.6471
H 0.1780 3.6544 -0.1179
H -2.2367 4.1466 -0.2387
H -2.9722 0.1536 -1.5995
F -0.1056 -4.3390 2.0973
C -2.7663 2.1784 -0.9133
C 1.4240 1.3587 -0.6842
C -0.9296 0.6394 -1.1838
H 1.8561 -4.3374 0.4215
C 0.3954 -0.8621 1.2767
H -3.8235 2.3938 -0.9752
H -0.9469 -1.9475 2.5739
C -0.5148 2.8842 -0.4313
H 2.8127 -2.2859 -0.6145